# Calculated electron affinities of radicals (isolated molecules, 298.15 K, from a machine-learned potential, ±0.4 kcal/mol)

radical: anion; electron affinity (kcal/mol)
- [C]#Cc1cncs1: [C-]#Cc1cncs1; 78.8